Calculated reaction enthalpies from bond strengths (gas phase, 298.15 K, bond dissociation enthalpies in kJ/mol, machine-learned potential, ±1.8 kJ/mol):

CCCCCCC(=O)O + ammonia (N) → NCCC(=O)O + butane (CCCC); broken C-C in CCCCCCC(=O)O 370.8, N-H in ammonia (N) 448.6; formed C-N in NCCC(=O)O 364.0, C-H in butane (CCCC) 423.9; ΔH 819.4 - 787.9 = 31.5 kJ/mol

C=CC(F)Cl + hydrogen fluoride (F) → C=CF + FCCl; broken C-C in C=CC(F)Cl 423.2, F-H in hydrogen fluoride (F) 570.3; formed C-F in C=CF 519.4, C-H in FCCl 413.9; ΔH 993.5 - 933.3 = 60.2 kJ/mol

CC(=O)NC(C)F + hydrogen ([H][H]) → CC(F)NC=O + methane (C); broken C-C in CC(=O)NC(C)F 371.9, H-H in hydrogen ([H][H]) 435.4; formed C-H in CC(F)NC=O 395.0, C-H in methane (C) 438.0; ΔH 807.3 - 833.0 = -25.7 kJ/mol